**Conformers of COC(Cc1ccc(Cl)cc1)(OC)C(F)(F)F, computed (isolated molecules, atoms numbered as in the SMILES, hydrogens last, from a machine-learned potential, ±0.4 kJ/mol)**

{"conformer": "1", "shape": "C1-O2-C3-C4 180°; O2-C3-C4-C5 66°; C3-C4-C5-C6 -75°; O2-C3-O12-C13 63°; O2-C3-C14-F15 -43°", "energy_above_the_lowest_kj_per_mol": 0.0}
{"conformer": "2", "shape": "C1-O2-C3-C4 69°; O2-C3-C4-C5 -70°; C3-C4-C5-C6 -70°; O2-C3-O12-C13 -52°; O2-C3-C14-F15 52°", "energy_above_the_lowest_kj_per_mol": 3.4}
{"conformer": "3", "shape": "C1-O2-C3-C4 64°; O2-C3-C4-C5 61°; C3-C4-C5-C6 112°; O2-C3-O12-C13 -50°; O2-C3-C14-F15 -58°", "energy_above_the_lowest_kj_per_mol": 5.7}